## Calculated geometry and vibrations (isolated molecules, Å, at the energy minimum)

### COC(=O)[C@H]1C[C@@H](O)C(=O)O1, C6H8O5

19
C6H8O5
H -2.0245 0.0823 -0.0109
C 0.5878 1.8252 1.0625
H -0.7881 -3.8442 -1.1890
O 0.3619 3.4247 -0.7929
O -0.8246 1.5242 -0.8159
H 0.7606 -3.2079 -0.5616
H 0.6269 2.6155 1.8058
H 1.9021 0.6941 0.2004
O -0.8402 -1.8897 -0.6926
C 0.0714 2.4008 -0.2608
H 0.2447 -2.8012 -2.2088
C -0.0962 -3.0116 -1.1996
O 1.0108 -0.6439 -0.9252
H -0.0372 -0.0695 1.9461
H -1.2758 1.1986 1.9487
O 1.8994 1.3398 0.9201
C -0.4552 0.7608 1.3828
C -0.9761 0.3624 -0.0054
C -0.1478 -0.7604 -0.6037

Frequencies (harmonic, cm-1): 31, 64, 136, 155, 163, 238, 260, 280, 339, 364, 399, 498, 583, 674, 678, 718, 793, 802, 847, 878, 935, 979, 1032, 1049, 1087, 1120, 1168, 1186, 1217, 1220, 1247, 1279, 1314, 1335, 1358, 1420, 1471, 1484, 1487, 1498, 1506, 1788, 1871, 3074, 3079, 3133, 3135, 3144, 3161, 3194, 3713
Zero-point energy: 386.3 kJ/mol
Entropy at 298.15 K (vibrations below 60 cm^-1 counted as 60): 418.2 J/(mol K)
Rotational constants (GHz): 2.273, 0.741, 0.702

### COC(=O)[C@H]1C[C@H](O)OC1=O, C6H8O5

19
C6H8O5
H 1.0352 0.3951 0.8847
H 0.6771 2.1072 -0.8302
H -0.8951 3.4026 1.8994
O -0.1500 -1.1949 -1.6659
C 0.3959 -0.9897 -0.6128
H 0.4854 -3.5955 -0.7960
H 1.8231 -2.8878 -1.7202
O -1.3650 -0.9223 1.7293
C -1.1001 2.2225 0.3894
H -1.8819 2.8083 -0.0886
C 1.4331 -3.0699 -0.7227
C 0.1805 0.2454 0.2271
O -1.7741 1.1986 1.1264
H -0.7156 1.2002 -1.4656
C -1.0439 0.0510 1.1227
H 2.1412 -3.6327 -0.1270
O 1.2511 -1.8282 -0.0279
C -0.1764 1.4910 -0.5664
O -0.3205 2.9990 1.2441

Frequencies (harmonic, cm-1): 43, 67, 100, 117, 154, 204, 222, 298, 354, 364, 440, 494, 528, 551, 680, 709, 775, 817, 858, 924, 954, 989, 1024, 1050, 1088, 1128, 1163, 1186, 1208, 1220, 1234, 1254, 1296, 1337, 1397, 1401, 1453, 1481, 1497, 1498, 1507, 1797, 1861, 3070, 3092, 3105, 3107, 3155, 3161, 3188, 3833
Zero-point energy: 385.4 kJ/mol
Entropy at 298.15 K (vibrations below 60 cm^-1 counted as 60): 425.8 J/(mol K)
Rotational constants (GHz): 2.357, 0.702, 0.628

### COC(=O)[C@H]1C[C@@H](OC)C(=O)O1, C7H10O5

22
C7H10O5
H 1.0750 1.8571 -0.6294
O 2.6278 0.2734 -1.8715
C -1.4135 0.7219 0.1832
H -3.8867 1.3643 0.6764
H 3.4407 -2.7009 0.1536
C -0.4430 0.3120 -0.9040
O -0.8874 0.5429 2.5768
C -3.5868 0.3688 1.0153
H -0.4366 -0.7768 -0.9593
H -1.7230 1.7696 0.0602
O -2.5198 -0.1240 0.2154
C -0.5411 0.6533 1.4402
C 0.8875 0.8224 -0.3449
H 4.2676 -1.3488 -0.6720
H -3.3053 0.4108 2.0656
O 0.7650 0.7447 1.0786
H -0.6673 0.7239 -1.8825
H 3.0742 -2.3181 -1.5535
H -4.4137 -0.3205 0.8787
O 2.2933 -1.0643 -0.0938
C 2.0499 0.0005 -0.8508
C 3.3432 -1.9120 -0.5821

Frequencies (harmonic, cm-1): 30, 54, 79, 106, 136, 152, 185, 216, 246, 259, 306, 338, 394, 448, 504, 608, 636, 729, 746, 775, 824, 880, 956, 998, 1044, 1074, 1104, 1109, 1167, 1186, 1187, 1198, 1210, 1223, 1251, 1292, 1324, 1341, 1357, 1383, 1399, 1481, 1483, 1497, 1498, 1500, 1507, 1526, 1798, 1860, 2976, 3015, 3069, 3075, 3091, 3108, 3154, 3157, 3158, 3188
Zero-point energy: 458.1 kJ/mol
Entropy at 298.15 K (vibrations below 60 cm^-1 counted as 60): 458.6 J/(mol K)
Rotational constants (GHz): 2.041, 0.509, 0.474

### COC(=O)[C@H]1C[C@@H](S(C)(=O)=O)OC1=O, C7H10O6S

24
C7H10O6S
C -1.7181 1.3678 -2.3036
O 0.0447 -1.5038 2.1904
O 2.6441 1.2110 -0.1255
C 1.4350 -0.8671 0.3557
O -1.4507 0.4595 0.1166
O -2.3976 -1.0605 -1.6133
H -1.0135 0.7409 3.0736
H 1.2323 -2.3929 -1.1731
H 2.3540 -1.3785 0.6384
C 0.6682 -0.6288 1.6514
C 0.6142 -1.6655 -0.6533
H 0.3454 0.2359 4.1012
H -0.2193 -2.1858 -0.1874
O 1.0674 0.4910 -1.5419
H -2.6994 1.7684 -2.0594
H 0.1369 -0.9301 -2.6836
H 0.2482 1.9253 3.5247
C 0.0412 0.8889 3.2881
C 0.1649 -0.5929 -1.6497
H -1.6930 1.0288 -3.3353
H -0.9404 2.0973 -2.0994
O 0.8107 0.6065 2.1105
S -1.4929 -0.0161 -1.2369
C 1.8175 0.4006 -0.3884

Frequencies (harmonic, cm-1): 35, 55, 75, 84, 142, 143, 162, 184, 190, 230, 278, 285, 314, 329, 362, 406, 487, 511, 516, 578, 654, 687, 704, 778, 782, 797, 860, 911, 963, 975, 977, 1017, 1044, 1076, 1116, 1148, 1186, 1191, 1196, 1223, 1239, 1288, 1310, 1322, 1341, 1352, 1354, 1383, 1458, 1465, 1478, 1498, 1504, 1506, 1800, 1880, 3064, 3070, 3090, 3100, 3113, 3148, 3156, 3169, 3183, 3189
Zero-point energy: 473.2 kJ/mol
Entropy at 298.15 K (vibrations below 60 cm^-1 counted as 60): 494.1 J/(mol K)
Rotational constants (GHz): 0.923, 0.545, 0.466